# Reaction enthalpies from bond strengths (computed, gas phase, 298.15 K, bond dissociation enthalpies in kJ/mol, machine-learned potential, ±2 kJ/mol)

ClCC1C=CC=C1 + hydrogen peroxide, OO -> OC(Cl)C1C=CC=C1 + water, O: ΔH -281.6 kJ/mol
  broken: C-H in ClCC1C=CC=C1 410.0, O-O in hydrogen peroxide, OO 209.5
  formed: C-O in OC(Cl)C1C=CC=C1 404.7, H-O in water, O 496.4